# Computed conformers (gas phase, atoms numbered as in the SMILES, hydrogens last, ±0.4 kJ/mol)

## CC[C@H]1C[C@H](N[C@]2(CCO)C[C@H](CCO)CS2)[C@H](B(O)O)CO1

conformer	shape	relative energy (kJ/mol)
1	C1-C2-C3-C4 177°; C4-C5-N6-C7 61°; C5-N6-C7-C8 -95°; N6-C7-C8-C9 -69°; C7-C8-C9-O10 59°; C2 on C3 equatorial; N6 on C5 axial; B19 on C18 equatorial; hydrogen bond N6-H···O10 2.02 Å; hydrogen bond O21-H···N6 1.82 Å	0.00
2	C1-C2-C3-C4 177°; C4-C5-N6-C7 61°; C5-N6-C7-C8 162°; N6-C7-C8-C9 62°; C7-C8-C9-O10 177°; C2 on C3 equatorial; N6 on C5 axial; B19 on C18 equatorial; hydrogen bond O20-H···N6 1.87 Å	0.86
3	C1-C2-C3-C4 179°; C4-C5-N6-C7 59°; C5-N6-C7-C8 53°; N6-C7-C8-C9 60°; C7-C8-C9-O10 -90°; C2 on C3 equatorial; N6 on C5 axial; B19 on C18 equatorial; hydrogen bond O10-H···O20 1.95 Å	16.73
4	C1-C2-C3-C4 -60°; C4-C5-N6-C7 61°; C5-N6-C7-C8 -95°; N6-C7-C8-C9 -174°; C7-C8-C9-O10 74°; C2 on C3 equatorial; N6 on C5 axial; B19 on C18 equatorial; hydrogen bond O20-H···N6 1.85 Å	16.76
5	C1-C2-C3-C4 177°; C4-C5-N6-C7 96°; C5-N6-C7-C8 163°; N6-C7-C8-C9 -68°; C7-C8-C9-O10 70°; C2 on C3 equatorial; N6 on C5 axial; B19 on C18 equatorial; hydrogen bond N6-H···O10 2.04 Å	30.51

## CC[C@H]1C[C@H](N[C@]2(CCO)C[C@H](CCO)CS2)[C@@H](B(O)O)CO1

conformer	shape	relative energy (kJ/mol)
1	C1-C2-C3-C4 177°; C4-C5-N6-C7 68°; C5-N6-C7-C8 153°; N6-C7-C8-C9 58°; C7-C8-C9-O10 179°; C2 on C3 equatorial; N6 on C5 axial; B19 on C18 axial; hydrogen bond O21-H···O23 1.94 Å	0.00
2	C1-C2-C3-C4 176°; C4-C5-N6-C7 172°; C5-N6-C7-C8 -36°; N6-C7-C8-C9 -60°; C7-C8-C9-O10 -81°; C2 on C3 equatorial; N6 on C5 axial; B19 on C18 axial; hydrogen bond O21-H···O23 1.95 Å	0.26
3	C1-C2-C3-C4 177°; C4-C5-N6-C7 129°; C5-N6-C7-C8 70°; N6-C7-C8-C9 178°; C7-C8-C9-O10 75°; C2 on C3 equatorial; N6 on C5 axial; B19 on C18 axial; hydrogen bond O21-H···O23 1.96 Å	2.47
4	C1-C2-C3-C4 66°; C4-C5-N6-C7 170°; C5-N6-C7-C8 -35°; N6-C7-C8-C9 -60°; C7-C8-C9-O10 -71°; C2 on C3 equatorial; N6 on C5 axial; B19 on C18 axial; hydrogen bond O20-H···O23 1.97 Å	8.91
5	C1-C2-C3-C4 174°; C4-C5-N6-C7 56°; C5-N6-C7-C8 53°; N6-C7-C8-C9 65°; C7-C8-C9-O10 -57°; hydrogen bond O10-H···N6 2.13 Å; hydrogen bond O20-H···O10 2.12 Å	25.59

## O=C(CCCl)/N=C/c1ccc(Cl)cc1

conformer	shape	relative energy (kJ/mol)
1	O1-C2-C3-C4 138°; C2-C3-C4-Cl5 -60°; O1-C2-N6-C7 -52°; N6-C7-C8-C9 177°	0.00
2	O1-C2-C3-C4 -27°; C2-C3-C4-Cl5 -71°; O1-C2-N6-C7 46°; N6-C7-C8-C9 1°	0.74
3	O1-C2-C3-C4 6°; C2-C3-C4-Cl5 -179°; O1-C2-N6-C7 -38°; N6-C7-C8-C9 1°	0.79
4	O1-C2-C3-C4 0°; C2-C3-C4-Cl5 179°; O1-C2-N6-C7 2°; N6-C7-C8-C9 180°	3.64
5	O1-C2-C3-C4 -131°; C2-C3-C4-Cl5 -179°; O1-C2-N6-C7 40°; N6-C7-C8-C9 -179°	6.18

## O=C(CCCl)/N=C\c1ccc(Cl)cc1

conformer	shape	relative energy (kJ/mol)
1	O1-C2-C3-C4 -17°; C2-C3-C4-Cl5 -76°; O1-C2-N6-C7 93°; N6-C7-C8-C9 164°	0.00
2	O1-C2-C3-C4 -12°; C2-C3-C4-Cl5 -76°; O1-C2-N6-C7 94°; N6-C7-C8-C9 167°	0.06
3	O1-C2-C3-C4 16°; C2-C3-C4-Cl5 75°; O1-C2-N6-C7 -89°; N6-C7-C8-C9 -171°	0.15
4	O1-C2-C3-C4 -5°; C2-C3-C4-Cl5 -179°; O1-C2-N6-C7 98°; N6-C7-C8-C9 -23°	2.35
5	O1-C2-C3-C4 -22°; C2-C3-C4-Cl5 -75°; O1-C2-N6-C7 -95°; N6-C7-C8-C9 25°	6.24

## CC(C)[C@H]1CCC=C[C@@H]1C=O

conformer	shape	relative energy (kJ/mol)
1	C1-C2-C4-C5 74°; C8-C9-C10-O11 114°	0.00
2	C1-C2-C4-C5 173°; C8-C9-C10-O11 -132°	1.14
3	C1-C2-C4-C5 -178°; C8-C9-C10-O11 93°	3.56
4	C1-C2-C4-C5 169°; C8-C9-C10-O11 99°	5.12
5	C1-C2-C4-C5 71°; C8-C9-C10-O11 -12°	7.64

## CCCNC(=O)[C@H](CN)CO

conformer	shape	relative energy (kJ/mol)
1	C1-C2-C3-N4 -62°; C2-C3-N4-C5 -81°; C3-N4-C5-O6 -6°; N4-C5-C7-C8 -54°; C5-C7-C8-N9 73°; hydrogen bond N4-H···N9 2.05 Å; hydrogen bond O11-H···O6 2.08 Å	0.00
2	C1-C2-C3-N4 179°; C2-C3-N4-C5 157°; C3-N4-C5-O6 -5°; N4-C5-C7-C8 -53°; C5-C7-C8-N9 74°; hydrogen bond N4-H···N9 2.05 Å; hydrogen bond O11-H···O6 2.08 Å	3.99
3	C1-C2-C3-N4 -60°; C2-C3-N4-C5 -76°; C3-N4-C5-O6 -10°; N4-C5-C7-C8 -63°; C5-C7-C8-N9 -48°; hydrogen bond N9-H···O11 2.22 Å; hydrogen bond O11-H···O6 2.00 Å	9.45
4	C1-C2-C3-N4 -62°; C2-C3-N4-C5 -79°; C3-N4-C5-O6 -2°; N4-C5-C7-C8 35°; C5-C7-C8-N9 -72°; hydrogen bond N4-H···N9 2.04 Å	14.14
5	C1-C2-C3-N4 -177°; C2-C3-N4-C5 82°; C3-N4-C5-O6 0°; N4-C5-C7-C8 -42°; C5-C7-C8-N9 74°; hydrogen bond N4-H···N9 2.03 Å	14.71